Calculated enthalpies of isomers (gas phase, 298.15 K)

**C10H14N2OS (±0.6 kcal/mol)**

{"isomer": "CSc1cccc(NC(=O)CCN)c1", "relative_enthalpy_kcal_per_mol": 0.0}
{"isomer": "CSCNC(=O)c1cccc(CN)c1", "relative_enthalpy_kcal_per_mol": 4.0}
{"isomer": "CN(C)c1cccc(NC(=O)CS)c1", "relative_enthalpy_kcal_per_mol": 9.9}
{"isomer": "CN(C)CNC(=O)c1cccc(S)c1", "relative_enthalpy_kcal_per_mol": 11.4}

**C6H11NO3 (±0.2 kcal/mol)**

{"isomer": "CC(=O)N[C@@H]1O[C@H]1CCO", "relative_enthalpy_kcal_per_mol": 0.0}
{"isomer": "CC(=O)N[C@@H]1O[C@@H]1CCO", "relative_enthalpy_kcal_per_mol": 2.1}

**C13H10O (±0.6 kcal/mol)**

{"isomer": "C=Cc1ccc2cccc(C=O)c2c1", "relative_enthalpy_kcal_per_mol": 0.0}
{"isomer": "C=Cc1cccc2ccc(C=O)cc12", "relative_enthalpy_kcal_per_mol": 0.3}
{"isomer": "C#Cc1ccc2cccc(CO)c2c1", "relative_enthalpy_kcal_per_mol": 26.6}
{"isomer": "C(#Cc1ccccc1)Cc1ccco1", "relative_enthalpy_kcal_per_mol": 42.7}
{"isomer": "C#C[C@@H](c1ccccc1)c1ccco1", "relative_enthalpy_kcal_per_mol": 49.5}
{"isomer": "C#CC(=O)/C(=C/C=C)c1ccccc1", "relative_enthalpy_kcal_per_mol": 58.7}

**C4H9BO2S (±0.4 kcal/mol)**

{"isomer": "OB(O)[C@@H]1CCCS1", "relative_enthalpy_kcal_per_mol": 0.0}
{"isomer": "OB(O)[C@@H]1CCSC1", "relative_enthalpy_kcal_per_mol": 4.0}
{"isomer": "CCCC(=S)B(O)O", "relative_enthalpy_kcal_per_mol": 13.3}
{"isomer": "CS[C@@H]1C[C@@H]1B(O)O", "relative_enthalpy_kcal_per_mol": 20.9}
{"isomer": "CSCBOC(C)=O", "relative_enthalpy_kcal_per_mol": 48.3}
{"isomer": "COC(=O)CBSC", "relative_enthalpy_kcal_per_mol": 62.0}
{"isomer": "COC(=O)BCSC", "relative_enthalpy_kcal_per_mol": 94.5}
{"isomer": "C=CCBS(C)(=O)=O", "relative_enthalpy_kcal_per_mol": 110.3}

**C13H21NO5 (±0.8 kcal/mol)**

{"isomer": "COC(=O)[C@@H]1[C@@H](NC(C)=O)CC[C@@H](C(=O)O)C[C@@H]1C", "relative_enthalpy_kcal_per_mol": 0.0}
{"isomer": "COC(=O)[C@@H]1CN(CO)CC[C@@H]1C(=O)[C@H]1C[C@@H]1OC", "relative_enthalpy_kcal_per_mol": 67.4}

**C16H22N2O5S (±1 kcal/mol)**

{"isomer": "CC(=O)Nc1ccc(C(=O)O)c(NS(=O)(=O)C2(C(C)C)CCC2)c1", "relative_enthalpy_kcal_per_mol": 0.0}
{"isomer": "COC(=O)C1(S(=O)(=O)NCN(C)c2cccc(C=O)c2)CCCC1", "relative_enthalpy_kcal_per_mol": 27.7}
{"isomer": "COC(=O)[C@@H]1CC[C@@]2(O)C[C@H](OC)C[C@H]2[C@H]1CC(=O)c1cnns1", "relative_enthalpy_kcal_per_mol": 34.8}